Enthalpies of homolysis (computed, gas phase, 298.15 K, machine-learned potential, ±0.5 kcal/mol)

Oc1cocn1

| bond | radicals formed | enthalpy of homolysis (kcal/mol) |
| --- | --- | --- |
| C-H | Oc1[c]ocn1 + [H] (hydrogen atom) | 123.5 |
| C-H | Oc1co[c]n1 + [H] (hydrogen atom) | 119.2 |
| C-O | [OH] (hydroxyl radical) + [c]1cocn1 | 117.8 |
| O-H | [O]c1cocn1 + [H] (hydrogen atom) | 83.7 |

CCc1cc(C(=O)Nc2ccsc2)cc([Si](C)(C)C)c1

| bond | radicals formed | enthalpy of homolysis (kcal/mol) |
| --- | --- | --- |
| C-H | CCc1cc(C(=O)Nc2[c]scc2)cc([Si](C)(C)C)c1 + [H] (hydrogen atom) | 118.5 |
| C-H | CCc1cc(C(=O)Nc2c[c]sc2)cc([Si](C)(C)C)c1 + [H] (hydrogen atom) | 117.9 |
| C-H | CCc1cc(C(=O)Nc2[c]csc2)cc([Si](C)(C)C)c1 + [H] (hydrogen atom) | 115.4 |
| C-N | CCc1cc(C([NH])=O)cc([Si](C)(C)C)c1 + [c]1ccsc1 | 111.0 |
| C-H | CCc1[c]c([Si](C)(C)C)cc(C(=O)Nc2ccsc2)c1 + [H] (hydrogen atom) | 110.7 |
| C-H | CCc1[c]c(C(=O)Nc2ccsc2)cc([Si](C)(C)C)c1 + [H] (hydrogen atom) | 110.2 |
| C-H | CCc1cc(C(=O)Nc2ccsc2)[c]c([Si](C)(C)C)c1 + [H] (hydrogen atom) | 108.5 |
| C-Si | CCc1c[c]cc(C(=O)Nc2ccsc2)c1 + C[Si](C)C | 103.6 |
| C-C | [CH2]C (ethyl radical) + C[Si](C)(C)c1c[c]cc(C(=O)Nc2ccsc2)c1 | 102.4 |
| C-H | [CH2]Cc1cc(C(=O)Nc2ccsc2)cc([Si](C)(C)C)c1 + [H] (hydrogen atom) | 102.0 |
| C-C | CCc1c[c]cc([Si](C)(C)C)c1 + O=[C]Nc1ccsc1 | 101.8 |
| C-H | [CH2][Si](C)(C)c1cc(CC)cc(C(=O)Nc2ccsc2)c1 + [H] (hydrogen atom) | 101.3 |
| N-H | CCc1cc(C(=O)[N]c2ccsc2)cc([Si](C)(C)C)c1 + [H] (hydrogen atom) | 93.2 |
| C-Si | CCc1cc(C(=O)Nc2ccsc2)cc([Si](C)C)c1 + [CH3] (methyl radical) | 91.5 |
| C-H | C[CH]c1cc(C(=O)Nc2ccsc2)cc([Si](C)(C)C)c1 + [H] (hydrogen atom) | 87.6 |
| C-N | CCc1cc([C]=O)cc([Si](C)(C)C)c1 + [NH]c1ccsc1 | 82.5 |
| C-C | [CH3] (methyl radical) + [CH2]c1cc(C(=O)Nc2ccsc2)cc([Si](C)(C)C)c1 | 77.9 |

CC(NO)c1cc[nH]n1

| bond | radicals formed | enthalpy of homolysis (kcal/mol) |
| --- | --- | --- |
| C-H | CC(NO)c1[c]c[nH]n1 + [H] (hydrogen atom) | 120.7 |
| C-H | CC(NO)c1c[c][nH]n1 + [H] (hydrogen atom) | 119.3 |
| N-H | CC(NO)C1=N[N]C=C1 + [H] (hydrogen atom) | 106.4 |
| C-C | C[CH]NO + [c]1cc[nH]n1 | 103.8 |
| C-H | [CH2]C(NO)c1cc[nH]n1 + [H] (hydrogen atom) | 103.0 |
| C-H | C[C](NO)c1cc[nH]n1 + [H] (hydrogen atom) | 83.9 |
| N-H | CC([N]O)c1cc[nH]n1 + [H] (hydrogen atom) | 82.4 |
| C-C | [CH3] (methyl radical) + ON[CH]c1cc[nH]n1 | 77.0 |
| O-H | CC(N[O])c1cc[nH]n1 + [H] (hydrogen atom) | 75.0 |
| N-O | CC([NH])c1cc[nH]n1 + [OH] (hydroxyl radical) | 63.9 |
| C-N | C[CH]c1cc[nH]n1 + [NH]O | 60.8 |